Computed geometry and vibrations (isolated molecules, Å, at the energy minimum)

CC(=O)O[C@@H]1C[C@@H](C)CO1, C7H12O3:

Harmonic vibrations (cm^-1): 50, 67, 83, 90, 120, 219, 238, 272, 329, 405, 437, 512, 591, 603, 663, 770, 846, 886, 930, 942, 956, 972, 973, 1029, 1034, 1071, 1107, 1136, 1163, 1184, 1205, 1266, 1275, 1313, 1335, 1364, 1376, 1396, 1414, 1420, 1421, 1481, 1487, 1488, 1505, 1509, 1533, 1811, 3031, 3033, 3052, 3062, 3063, 3100, 3108, 3115, 3135, 3139, 3148, 3179
Zero-point energy: 5.111 eV
Entropy at 298.15 K (vibrations below 60 cm^-1 counted as 60): 426.9 J/(mol K)
Rotational constants (GHz): 3.157, 0.733, 0.689

22
C7H12O3
H 2.45 -0.81 -2.66
H -0.71 1.29 -1.35
H 2.53 0.93 -2.33
H 0.83 2.03 -0.86
H 1.99 -1.42 0.24
C -0.06 0.84 0.67
C 1.00 -0.10 -1.21
O -1.20 -0.04 0.72
H -3.55 -1.06 2.74
H 2.78 0.15 0.01
H 1.23 0.27 -3.33
O 1.07 0.19 1.15
O -1.56 0.56 2.87
H -0.26 1.70 1.31
C 1.82 -0.36 0.05
C 1.85 0.08 -2.45
C -1.84 -0.12 1.91
H -3.50 -1.05 0.95
C -2.92 -1.15 1.86
H -2.46 -2.14 1.85
H 0.30 -0.92 -1.35
C 0.21 1.13 -0.79

CC(=O)O[C@@H]1C[C@H](C)CO1, C7H12O3:

Harmonic vibrations (cm^-1): 39, 51, 71, 97, 121, 224, 261, 322, 353, 399, 422, 499, 609, 634, 670, 787, 823, 874, 942, 949, 951, 972, 996, 1029, 1036, 1072, 1074, 1139, 1168, 1182, 1229, 1265, 1286, 1296, 1333, 1354, 1368, 1388, 1411, 1416, 1418, 1480, 1488, 1493, 1507, 1509, 1528, 1790, 3032, 3041, 3065, 3069, 3082, 3108, 3115, 3126, 3136, 3140, 3151, 3181
Zero-point energy: 5.119 eV
Entropy at 298.15 K (vibrations below 60 cm^-1 counted as 60): 425.4 J/(mol K)
Rotational constants (GHz): 2.265, 0.910, 0.842

22
C7H12O3
H 1.10 -2.00 0.14
O 1.65 -0.52 -1.19
H -0.65 0.33 -2.46
H 1.55 1.97 2.70
H -0.97 -1.92 -1.96
C 0.91 -1.71 -0.89
H -0.08 1.34 2.87
C -0.58 -1.38 -1.09
H -1.35 0.68 -0.87
C 0.82 0.55 -0.94
H -1.07 -1.19 1.00
H -1.35 -2.80 0.35
C -0.56 0.13 -1.39
O 0.84 0.77 0.50
C 0.42 1.98 0.90
H 1.22 1.44 -1.42
C -1.42 -1.74 0.13
H -2.47 -1.50 -0.03
C 0.52 2.11 2.39
H 1.28 -2.49 -1.56
O 0.01 2.83 0.15
H 0.16 3.09 2.69

CC(=O)O[C@@H]1C[C@@H](CO)CO1, C7H12O4:

Harmonic vibrations (cm^-1): 35, 56, 72, 90, 139, 183, 198, 253, 316, 382, 424, 451, 498, 537, 607, 668, 740, 797, 826, 856, 920, 945, 970, 977, 1005, 1022, 1044, 1050, 1072, 1113, 1124, 1152, 1216, 1223, 1241, 1266, 1297, 1317, 1358, 1361, 1379, 1396, 1410, 1422, 1448, 1480, 1488, 1488, 1517, 1530, 1816, 3001, 3035, 3066, 3077, 3088, 3092, 3115, 3141, 3142, 3156, 3183, 3788
Zero-point energy: 5.273 eV
Entropy at 298.15 K (vibrations below 60 cm^-1 counted as 60): 440.5 J/(mol K)
Rotational constants (GHz): 2.777, 0.602, 0.572

23
C7H12O4
O 1.53 2.24 -1.43
H -0.69 1.44 0.62
C -2.22 -1.43 2.84
O -1.15 0.73 2.80
H 0.91 -0.91 -2.44
C 1.52 -0.60 -0.38
C 1.64 1.09 -2.25
C -0.52 0.23 -1.24
H 2.69 0.83 -2.42
C -1.46 -0.28 2.24
C 0.90 -0.12 -1.69
H -0.90 1.12 -1.73
H -1.58 -2.31 2.84
H 1.71 1.97 -0.52
H 2.60 -0.49 -0.34
C -0.39 0.46 0.27
H 1.20 1.37 -3.21
H -1.21 -0.59 -1.41
O 0.96 0.29 0.60
H -3.09 -1.66 2.24
H 1.25 -1.63 -0.16
H -2.50 -1.18 3.85
O -1.18 -0.53 0.93

CC(=O)O[C@@H]1C[C@H](CO)CO1, C7H12O4:

Harmonic vibrations (cm^-1): 38, 49, 69, 89, 127, 144, 196, 248, 255, 328, 375, 402, 456, 519, 606, 655, 717, 773, 831, 884, 934, 942, 973, 980, 1010, 1036, 1053, 1071, 1091, 1111, 1133, 1157, 1210, 1240, 1252, 1271, 1288, 1308, 1335, 1360, 1365, 1391, 1412, 1420, 1460, 1480, 1488, 1493, 1527, 1530, 1813, 3002, 3025, 3047, 3064, 3084, 3094, 3124, 3139, 3147, 3158, 3181, 3861
Zero-point energy: 5.258 eV
Entropy at 298.15 K (vibrations below 60 cm^-1 counted as 60): 449.3 J/(mol K)
Rotational constants (GHz): 1.870, 0.695, 0.592

23
C7H12O4
H -2.00 2.70 -0.02
O 3.09 0.07 -0.77
C 1.76 0.03 -1.29
H 1.52 -0.48 1.24
H 1.19 0.90 -0.97
H -0.61 -0.48 -1.91
C 0.88 -1.21 0.74
H 3.50 0.89 -1.05
H 1.72 -2.08 -1.07
O -0.74 0.53 0.81
H 1.78 0.01 -2.39
C -1.91 1.03 1.28
C -0.33 -1.37 -1.34
C -1.98 2.51 1.05
H -2.87 2.91 1.52
C -0.59 -0.90 0.88
H -0.47 -2.25 -1.96
O -1.21 -1.50 -0.21
H 1.07 -2.19 1.18
O -2.75 0.37 1.82
H -1.08 -1.26 1.78
H -1.09 2.99 1.45
C 1.10 -1.23 -0.78

CC(=O)O[C@@H]1C[C@H](Cl)CO1, C6H9ClO3:

Harmonic vibrations (cm^-1): 35, 62, 75, 96, 127, 220, 308, 337, 362, 417, 496, 607, 627, 638, 742, 799, 871, 947, 955, 984, 994, 1005, 1038, 1066, 1074, 1088, 1175, 1202, 1248, 1264, 1291, 1300, 1333, 1350, 1388, 1405, 1418, 1480, 1483, 1487, 1520, 1793, 3066, 3074, 3082, 3130, 3141, 3145, 3151, 3165, 3182
Zero-point energy: 4.106 eV
Entropy at 298.15 K (vibrations below 60 cm^-1 counted as 60): 422.5 J/(mol K)
Rotational constants (GHz): 1.645, 0.871, 0.709

19
C6H9ClO3
H 0.62 2.39 -0.14
O -1.27 -2.18 -0.14
C 1.41 -0.65 -0.17
H 0.01 -0.95 -1.85
C -1.61 -1.06 0.12
C 0.26 -0.24 -1.07
H 2.98 0.75 0.42
O -0.93 0.03 -0.30
O 0.65 0.95 -1.64
H -3.35 -1.55 1.22
C 1.32 1.72 -0.64
Cl 1.32 1.03 2.02
C 1.90 0.70 0.36
H -3.43 0.01 0.37
H 2.09 2.30 -1.14
H -2.46 -0.14 1.83
H 2.18 -1.10 -0.79
C -2.80 -0.67 0.94
H 1.12 -1.34 0.61

CC(=O)O[C@@H]1C[C@@H](O)CO1, C6H10O4:

Harmonic vibrations (cm^-1): 47, 58, 73, 94, 183, 201, 290, 373, 391, 417, 459, 535, 607, 663, 753, 797, 836, 876, 918, 940, 966, 994, 1018, 1040, 1072, 1086, 1107, 1146, 1207, 1237, 1262, 1280, 1314, 1322, 1358, 1383, 1405, 1421, 1438, 1480, 1482, 1488, 1514, 1816, 3038, 3066, 3088, 3123, 3141, 3145, 3147, 3157, 3182, 3805
Zero-point energy: 4.478 eV
Entropy at 298.15 K (vibrations below 60 cm^-1 counted as 60): 418.4 J/(mol K)
Rotational constants (GHz): 3.639, 0.711, 0.695

20
C6H10O4
C -0.30 -1.81 0.65
O 1.03 1.04 -2.42
C 1.41 1.22 -1.30
C -0.53 0.17 -0.44
H 3.22 2.19 -1.80
O 0.69 0.88 -0.20
H -0.87 0.88 1.56
H 2.53 2.68 -0.24
H -2.36 0.71 0.63
C 2.71 1.85 -0.91
C -1.52 -1.18 1.29
C -1.38 0.27 0.82
H 0.61 -1.58 1.21
H -1.54 -1.28 2.37
O -0.26 -1.19 -0.64
O -2.72 -1.78 0.82
H -0.39 -2.88 0.50
H -0.97 0.56 -1.36
H -2.65 -1.85 -0.14
H 3.32 1.12 -0.38